Vibrations of C#Cc1cc(N(C)C)cc(N(C)C)c1, C12H16N2, computed (isolated molecules, harmonic):

Frequencies (harmonic, cm-1): 51, 52, 90, 113, 137, 146, 158, 177, 178, 209, 240, 281, 299, 323, 367, 378, 399, 408, 486, 507, 543, 579, 607, 625, 627, 638, 652, 689, 821, 830, 836, 858, 900, 991, 1026, 1049, 1086, 1087, 1134, 1135, 1153, 1158, 1187, 1194, 1237, 1269, 1289, 1331, 1350, 1359, 1416, 1447, 1449, 1478, 1484, 1492, 1494, 1496, 1498, 1511, 1512, 1522, 1525, 1536, 1542, 1635, 1642, 2163, 2979, 2981, 2988, 2989, 3082, 3082, 3090, 3093, 3132, 3133, 3142, 3142, 3239, 3240, 3262, 3465
Zero-point energy: 670.6 kJ/mol
Entropy at 298.15 K (vibrations below 60 cm^-1 counted as 60): 506.7 J/(mol K)
Rotational constants (GHz): 0.715, 0.600, 0.330